**Bond dissociation enthalpies (computed, gas phase, 298.15 K, some bonds left out, ±2 kJ/mol)**

**CSN1CCOC(N(C)C)C1**

bond: radicals formed | bond dissociation enthalpy (kJ/mol)
- C-H: CSN1C[CH]OC(N(C)C)C1 + hydrogen atom, [H] | 405.2
- C-H: CSN1[CH]COC(N(C)C)C1 + hydrogen atom, [H] | 393.1
- C-H: CSN1CCO[C](N(C)C)C1 + hydrogen atom, [H] | 389.6
- C-H: [CH2]SN1CCOC(N(C)C)C1 + hydrogen atom, [H] | 389.5
- C-H: [CH2]N(C)C1CN(SC)CCO1 + hydrogen atom, [H] | 388.3
- C-H: CSN1[CH]C(N(C)C)OCC1 + hydrogen atom, [H] | 387.6
- C-N: CSN1C[CH]OCC1 + C[N]C | 338.0
- C-N: C[N]C1CN(SC)CCO1 + methyl radical, [CH3] | 328.3
- N-S: C[S] + CN(C)C1C[N]CCO1 | 252.9
- C-S: methyl radical, [CH3] + CN(C)C1CN([S])CCO1 | 239.1

**CSN1CCOC(NC(C)=O)C1**

- N-H: CSN1CCOC([N]C(C)=O)C1 + hydrogen atom, [H] | 463.2
- C-H: [CH2]C(=O)NC1CN(SC)CCO1 + hydrogen atom, [H] | 411.4
- C-N: CSN1C[CH]OCC1 + CC([NH])=O | 407.9
- C-H: CSN1C[CH]OC(NC(C)=O)C1 + hydrogen atom, [H] | 404.2
- C-H: CSN1CCO[C](NC(C)=O)C1 + hydrogen atom, [H] | 399.8
- C-N: CSN1CCOC([NH])C1 + acetyl radical, C[C]=O | 399.6
- C-H: [CH2]SN1CCOC(NC(C)=O)C1 + hydrogen atom, [H] | 397.1
- C-H: CSN1[CH]COC(NC(C)=O)C1 + hydrogen atom, [H] | 395.4
- C-H: CSN1[CH]C(NC(C)=O)OCC1 + hydrogen atom, [H] | 391.9
- C-C: CSN1CCOC(N[C]=O)C1 + methyl radical, [CH3] | 368.8
- N-S: C[S] + CC(=O)NC1C[N]CCO1 | 260.8
- C-S: methyl radical, [CH3] + CC(=O)NC1CN([S])CCO1 | 250.0

**CSN1CCOC(O)C1**

- O-H: CSN1CCOC([O])C1 + hydrogen atom, [H] | 446.4
- C-O: CSN1C[CH]OCC1 + hydroxyl radical, [OH] | 419.7
- C-H: CSN1C[CH]OC(O)C1 + hydrogen atom, [H] | 405.3
- C-H: CSN1CCO[C](O)C1 + hydrogen atom, [H] | 400.3
- C-H: CSN1[CH]C(O)OCC1 + hydrogen atom, [H] | 397.0
- C-H: CSN1[CH]COC(O)C1 + hydrogen atom, [H] | 396.5
- C-H: [CH2]SN1CCOC(O)C1 + hydrogen atom, [H] | 395.1
- N-S: C[S] + OC1C[N]CCO1 | 262.4
- C-S: methyl radical, [CH3] + OC1CN([S])CCO1 | 246.6

**CSN1CCOC(S(C)(=O)=O)C1**

- C-H: [CH2]S(=O)(=O)C1CN(SC)CCO1 + hydrogen atom, [H] | 438.5
- C-H: CSN1C[CH]OC(S(C)(=O)=O)C1 + hydrogen atom, [H] | 415.4
- C-H: CSN1CCO[C](S(C)(=O)=O)C1 + hydrogen atom, [H] | 399.8
- C-H: [CH2]SN1CCOC(S(C)(=O)=O)C1 + hydrogen atom, [H] | 396.1
- C-H: CSN1[CH]COC(S(C)(=O)=O)C1 + hydrogen atom, [H] | 394.1
- C-S: CSN1CCOC([S](=O)=O)C1 + methyl radical, [CH3] | 291.5
- C-S: CSN1C[CH]OCC1 + C[S](=O)=O | 282.7
- N-S: C[S] + CS(=O)(=O)C1C[N]CCO1 | 260.3
- C-S: methyl radical, [CH3] + CS(=O)(=O)C1CN([S])CCO1 | 248.6